Computed enthalpies of homolysis (gas phase, 298.15 K, some bonds left out, machine-learned potential, ±2 kJ/mol)

**CC(=O)Oc1ncccc1C(=O)O**

bond	radicals formed	enthalpy of homolysis (kJ/mol)
C-O	acetyl radical, C[C]=O + [O]c1ncccc1C(=O)O	329
C-C	methyl radical, [CH3] + O=[C]Oc1ncccc1C(=O)O	399
C-O	CC([O])=O + O=C(O)c1[c]nccc1	410
C-H	[CH2]C(=O)Oc1ncccc1C(=O)O + hydrogen atom, [H]	415
C-C	CC(=O)Oc1[c]cccn1 + O=[C]O	443
C-H	CC(=O)Oc1n[c]ccc1C(=O)O + hydrogen atom, [H]	453
C-O	CC(=O)Oc1ncccc1[C]=O + hydroxyl radical, [OH]	455
O-H	CC(=O)Oc1ncccc1C([O])=O + hydrogen atom, [H]	459
C-H	CC(=O)Oc1ncc[c]c1C(=O)O + hydrogen atom, [H]	475
C-H	CC(=O)Oc1nc[c]cc1C(=O)O + hydrogen atom, [H]	479

**OC1CCCCC1C1CC1**

bond	radicals formed	enthalpy of homolysis (kJ/mol)
C-H	O[C]1CCCCC1C1CC1 + hydrogen atom, [H]	392
C-O	hydroxyl radical, [OH] + [CH]1CCCCC1C1CC1	405
C-H	OC1CCCC[C]1C1CC1 + hydrogen atom, [H]	407
C-H	OC1C[CH]CCC1C1CC1 + hydrogen atom, [H]	414
C-H	OC1CC[CH]CC1C1CC1 + hydrogen atom, [H]	415
C-H	OC1CCC[CH]C1C1CC1 + hydrogen atom, [H]	415
C-C	OC1[CH]CCCC1 + [CH]1CC1	417
C-H	OC1[CH]CCCC1C1CC1 + hydrogen atom, [H]	418
C-H	OC1CCCCC1[C]1CC1 + hydrogen atom, [H]	445
O-H	[O]C1CCCCC1C1CC1 + hydrogen atom, [H]	445
C-H	OC1CCCCC1C1[CH]C1 + hydrogen atom, [H]	455

**COc1ccc(S(C)(=O)=O)cc1S**

bond	radicals formed	enthalpy of homolysis (kJ/mol)
C-O	methyl radical, [CH3] + CS(=O)(=O)c1ccc([O])c(S)c1	258
C-S	COc1ccc([S](=O)=O)cc1S + methyl radical, [CH3]	300
S-H	COc1ccc(S(C)(=O)=O)cc1[S] + hydrogen atom, [H]	346
C-S	COc1cc[c]cc1S + C[S](=O)=O	354
C-S	COc1[c]cc(S(C)(=O)=O)cc1 + sulfanyl radical, [SH]	369
C-H	[CH2]Oc1ccc(S(C)(=O)=O)cc1S + hydrogen atom, [H]	413
C-O	methoxy radical, C[O] + CS(=O)(=O)c1cc[c]c(S)c1	435
C-H	[CH2]S(=O)(=O)c1ccc(OC)c(S)c1 + hydrogen atom, [H]	436
C-H	COc1[c]cc(S(C)(=O)=O)cc1S + hydrogen atom, [H]	471
C-H	COc1ccc(S(C)(=O)=O)[c]c1S + hydrogen atom, [H]	481
C-H	COc1c[c]c(S(C)(=O)=O)cc1S + hydrogen atom, [H]	481

**Sc1cccc(CCl)c1**

bond	radicals formed	enthalpy of homolysis (kJ/mol)
C-Cl	[CH2]c1cccc(S)c1 + chlorine atom, [Cl]	299
S-H	[S]c1cccc(CCl)c1 + hydrogen atom, [H]	338
C-H	Sc1cccc([CH]Cl)c1 + hydrogen atom, [H]	361
C-S	sulfanyl radical, [SH] + ClCc1c[c]ccc1	367
C-C	Sc1c[c]ccc1 + [CH2]Cl	421
C-H	Sc1c[c]cc(CCl)c1 + hydrogen atom, [H]	472
C-H	Sc1[c]ccc(CCl)c1 + hydrogen atom, [H]	473
C-H	Sc1[c]c(CCl)ccc1 + hydrogen atom, [H]	474
C-H	Sc1cc[c]c(CCl)c1 + hydrogen atom, [H]	476

**O=CC1CCC(Br)C(Cl)C1**

bond	radicals formed	enthalpy of homolysis (kJ/mol)
C-Br	O=CC1CC[CH]C(Cl)C1 + bromine atom, [Br]	291
C-Cl	O=CC1C[CH]C(Br)CC1 + chlorine atom, [Cl]	342
C-C	formyl radical, [CH]=O + ClC1C[CH]CCC1Br	346
C-H	O=C[C]1CCC(Br)C(Cl)C1 + hydrogen atom, [H]	366
C-H	O=[C]C1CCC(Br)C(Cl)C1 + hydrogen atom, [H]	375
C-H	O=CC1CCC(Br)[C](Cl)C1 + hydrogen atom, [H]	394
C-H	O=CC1CC[C](Br)C(Cl)C1 + hydrogen atom, [H]	404
C-H	O=CC1C[CH]C(Br)C(Cl)C1 + hydrogen atom, [H]	408
C-H	O=CC1[CH]C(Cl)C(Br)CC1 + hydrogen atom, [H]	415
C-H	O=CC1[CH]CC(Br)C(Cl)C1 + hydrogen atom, [H]	418

**O=C(Nc1ccccn1)C1CCC2Cc3cnncc3CC2C1**

bond	radicals formed	enthalpy of homolysis (kJ/mol)
C-H	O=C(Nc1ccccn1)C1CCC2Cc3cnncc3[CH]C2C1 + hydrogen atom, [H]	364
C-C	O=[C]Nc1ccccn1 + [CH]1CCC2Cc3cnncc3CC2C1	366
C-H	O=C(Nc1ccccn1)C1CCC2[CH]c3cnncc3CC2C1 + hydrogen atom, [H]	367
C-N	O=[C]C1CCC2Cc3cnncc3CC2C1 + [NH]c1ccccn1	369
C-H	O=C(Nc1ccccn1)[C]1CCC2Cc3cnncc3CC2C1 + hydrogen atom, [H]	386
C-H	O=C(Nc1ccccn1)C1CC[C]2Cc3cnncc3CC2C1 + hydrogen atom, [H]	410
C-H	O=C(Nc1ccccn1)C1CCC2Cc3cnncc3C[C]2C1 + hydrogen atom, [H]	410
C-H	O=C(Nc1ccccn1)C1C[CH]C2Cc3cnncc3CC2C1 + hydrogen atom, [H]	414
C-H	O=C(Nc1ccccn1)C1[CH]CC2Cc3cnncc3CC2C1 + hydrogen atom, [H]	416
C-H	O=C(Nc1ccccn1)C1[CH]C2Cc3cnncc3CC2CC1 + hydrogen atom, [H]	417
N-H	O=C([N]c1ccccn1)C1CCC2Cc3cnncc3CC2C1 + hydrogen atom, [H]	436
C-H	O=C(Nc1ccccn1)C1CCC2Cc3[c]nncc3CC2C1 + hydrogen atom, [H]	452
C-H	O=C(Nc1ccccn1)C1CCC2Cc3cnn[c]c3CC2C1 + hydrogen atom, [H]	452
C-H	O=C(Nc1ccc[c]n1)C1CCC2Cc3cnncc3CC2C1 + hydrogen atom, [H]	455
C-N	[NH]C(=O)C1CCC2Cc3cnncc3CC2C1 + [c]1ccccn1	468
C-H	O=C(Nc1c[c]ccn1)C1CCC2Cc3cnncc3CC2C1 + hydrogen atom, [H]	470
C-H	O=C(Nc1cc[c]cn1)C1CCC2Cc3cnncc3CC2C1 + hydrogen atom, [H]	478
C-H	O=C(Nc1[c]cccn1)C1CCC2Cc3cnncc3CC2C1 + hydrogen atom, [H]	480

**COCOCC#N**

bond	radicals formed	enthalpy of homolysis (kJ/mol)
C-O	COC[O] + [CH2]C#N	312
C-O	methyl radical, [CH3] + N#CCOC[O]	349
C-H	COCO[CH]C#N + hydrogen atom, [H]	370
C-O	methoxy radical, C[O] + [CH2]OCC#N	378
C-O	[CH2]OC + N#CC[O]	382
C-H	[CH2]OCOCC#N + hydrogen atom, [H]	408
C-H	CO[CH]OCC#N + hydrogen atom, [H]	410
C-C	[CH2]OCOC + [C]#N	479

**O=C(Nc1coc(B(O)OB(O)O)n1)c1c[nH]cn1**

bond	radicals formed	enthalpy of homolysis (kJ/mol)
C-N	O=[C]c1c[nH]cn1 + [NH]c1coc(B(O)OB(O)O)n1	377
N-H	O=C(Nc1coc(B(O)OB(O)O)n1)C1=C[N]C=N1 + hydrogen atom, [H]	415
N-H	O=C([N]c1coc(B(O)OB(O)O)n1)c1c[nH]cn1 + hydrogen atom, [H]	435
C-C	O=[C]Nc1coc(B(O)OB(O)O)n1 + [c]1c[nH]cn1	478
C-H	O=C(Nc1coc(B(O)OB(O)O)n1)c1c[nH][c]n1 + hydrogen atom, [H]	493
O-H	[O]B(OB(O)O)c1nc(NC(=O)c2c[nH]cn2)co1 + hydrogen atom, [H]	496
C-H	O=C(Nc1coc(B(O)OB(O)O)n1)c1[c][nH]cn1 + hydrogen atom, [H]	512
C-H	O=C(Nc1[c]oc(B(O)OB(O)O)n1)c1c[nH]cn1 + hydrogen atom, [H]	517
O-H	[O]B(O)OB(O)c1nc(NC(=O)c2c[nH]cn2)co1 + hydrogen atom, [H]	518
C-B	O=C(Nc1co[c]n1)c1c[nH]cn1 + O[B]OB(O)O	549
B-O	[O]B(O)c1nc(NC(=O)c2c[nH]cn2)co1 + O[B]O	624
B-O	O=C(Nc1coc([B]OB(O)O)n1)c1c[nH]cn1 + hydroxyl radical, [OH]	635
B-O	O=C(Nc1coc(B(O)O[B]O)n1)c1c[nH]cn1 + hydroxyl radical, [OH]	641
B-O	O=C(Nc1coc([B]O)n1)c1c[nH]cn1 + [O]B(O)O	643